# Calculated electron affinities of radicals (isolated molecules, 298.15 K, ±2 kJ/mol)

{"radical": "CP(C)C(=O)[CH]CC(=O)O", "anion": "CP(C)C(=O)[CH-]CC(=O)O", "electron_affinity_kj_per_mol": 301.3}
{"radical": "CP(C)C(=O)C[CH]C(=O)O", "anion": "CP(C)C(=O)C[CH-]C(=O)O", "electron_affinity_kj_per_mol": 217.0}
{"radical": "CP(C)C(=O)CCC([O])=O", "anion": "CP(C)C(=O)CCC(=O)[O-]", "electron_affinity_kj_per_mol": 365.9}
{"radical": "CP(C)C(=O)[CH][Si](C)(C)C", "anion": "CP(C)C(=O)[CH-][Si](C)(C)C", "electron_affinity_kj_per_mol": 243.0}
{"radical": "CP(C)C(=O)[CH]c1ccc(Cl)cc1", "anion": "CP(C)C(=O)[CH-]c1ccc(Cl)cc1", "electron_affinity_kj_per_mol": 247.1}
{"radical": "CP(C)[CH]C(=O)Cl", "anion": "CP(C)[CH-]C(=O)Cl", "electron_affinity_kj_per_mol": 263.2}
{"radical": "CP(C)[CH]C(N)=O", "anion": "CP(C)[CH-]C(N)=O", "electron_affinity_kj_per_mol": 189.7}
{"radical": "CP(C)CC([NH])=O", "anion": "CP(C)CC([NH-])=O", "electron_affinity_kj_per_mol": 290.6}
{"radical": "CP(C)[CH]C=O", "anion": "CP(C)[CH-]C=O", "electron_affinity_kj_per_mol": 204.8}
{"radical": "[CH2]S(=O)(=O)C(=O)CC=O", "anion": "[CH2-]S(=O)(=O)C(=O)CC=O", "electron_affinity_kj_per_mol": 295.9}
{"radical": "CS(=O)(=O)C(=O)[CH]C=O", "anion": "CS(=O)(=O)C(=O)[CH-]C=O", "electron_affinity_kj_per_mol": 367.5}
{"radical": "[CH2]S(=O)(=O)C(=O)Cc1ccc(C(F)(F)F)cc1", "anion": "[CH2-]S(=O)(=O)C(=O)Cc1ccc(C(F)(F)F)cc1", "electron_affinity_kj_per_mol": 285.8}
{"radical": "CS(=O)(=O)C(=O)[CH]c1ccc(C(F)(F)F)cc1", "anion": "CS(=O)(=O)C(=O)[CH-]c1ccc(C(F)(F)F)cc1", "electron_affinity_kj_per_mol": 323.6}
{"radical": "[CH2]S(=O)(=O)CC(=O)Br", "anion": "[CH2-]S(=O)(=O)CC(=O)Br", "electron_affinity_kj_per_mol": 281.1}
{"radical": "[CH2]S(=O)(=O)CC(=O)C(=O)O", "anion": "[CH2-]S(=O)(=O)CC(=O)C(=O)O", "electron_affinity_kj_per_mol": 278.6}
{"radical": "CS(=O)(=O)[CH]C(=O)C(=O)O", "anion": "CS(=O)(=O)[CH-]C(=O)C(=O)O", "electron_affinity_kj_per_mol": 376.1}
{"radical": "[CH2]S(=O)(=O)CC(=O)CCl", "anion": "[CH2-]S(=O)(=O)CC(=O)CCl", "electron_affinity_kj_per_mol": 266.8}
{"radical": "CS(=O)(=O)[CH]C(=O)CCl", "anion": "CS(=O)(=O)[CH-]C(=O)CCl", "electron_affinity_kj_per_mol": 341.2}
{"radical": "CS(=O)(=O)CC(=O)[CH]Cl", "anion": "CS(=O)(=O)CC(=O)[CH-]Cl", "electron_affinity_kj_per_mol": 265.8}
{"radical": "[CH2]S(=O)(=O)CC(=O)F", "anion": "[CH2-]S(=O)(=O)CC(=O)F", "electron_affinity_kj_per_mol": 272.5}
{"radical": "CS(=O)(=O)[CH]C(=O)F", "anion": "CS(=O)(=O)[CH-]C(=O)F", "electron_affinity_kj_per_mol": 345.6}